# Tautomers (calculated, gas phase, 298.15 K, from a machine-learned potential, ±0.6 kcal/mol)

{"tautomer_a": "CC(C)(C)C1CCN(Cl)C(=O)C1", "tautomer_b": "CC(C)(C)C1C=C(O)N(Cl)CC1", "delta_h_a_to_b_kcal_per_mol": 19.0, "delta_g_a_to_b_kcal_per_mol": 19.2}
{"tautomer_a": "CC(C)(C)C1CCN(S(C)(=O)=O)C(=O)C1", "tautomer_b": "CC(C)(C)C1C=C(O)N(S(C)(=O)=O)CC1", "delta_h_a_to_b_kcal_per_mol": 14.5, "delta_g_a_to_b_kcal_per_mol": 14.9}
{"tautomer_a": "CC(C)(C)C1CCN(S)C(=O)C1", "tautomer_b": "CC(C)(C)C1C=C(O)N(S)CC1", "delta_h_a_to_b_kcal_per_mol": 18.2, "delta_g_a_to_b_kcal_per_mol": 18.7}
{"tautomer_a": "CC(C)(C)C1CCN([N+](=O)[O-])C(=O)C1", "tautomer_b": "CC(C)(C)C1C=C(O)N([N+](=O)[O-])CC1", "delta_h_a_to_b_kcal_per_mol": 13.0, "delta_g_a_to_b_kcal_per_mol": 13.2}
{"tautomer_a": "CC(C)(C)C1CCN(c2ccccc2)C(=O)C1", "tautomer_b": "CC(C)(C)C1C=C(O)N(c2ccccc2)CC1", "delta_h_a_to_b_kcal_per_mol": 19.0, "delta_g_a_to_b_kcal_per_mol": 19.3}
{"tautomer_a": "CC(C)(C)N1CCC(Br)CC1=O", "tautomer_b": "CC(C)(C)N1CCC(Br)C=C1O", "delta_h_a_to_b_kcal_per_mol": 20.8, "delta_g_a_to_b_kcal_per_mol": 20.4}
{"tautomer_a": "CC(C)(C)N1CCC(C#N)CC1=O", "tautomer_b": "CC(C)(C)N1CCC(C#N)C=C1O", "delta_h_a_to_b_kcal_per_mol": 22.5, "delta_g_a_to_b_kcal_per_mol": 22.6}
{"tautomer_a": "CC(C)(C)N1CCC(C(=O)O)CC1=O", "tautomer_b": "CC(C)(C)N1CCC(C(=O)O)C=C1O", "delta_h_a_to_b_kcal_per_mol": 22.7, "delta_g_a_to_b_kcal_per_mol": 22.9}
{"tautomer_a": "CC(C)(C)N1CCC(C(=O)O)CC1=O", "tautomer_b": "CC(C)(C)N1CCC(=C(O)O)CC1=O", "delta_h_a_to_b_kcal_per_mol": 24.7, "delta_g_a_to_b_kcal_per_mol": 24.3}
{"tautomer_a": "CC(C)(C)N1CCC(C(=O)O)CC1=O", "tautomer_b": "CC(C)(C)N1CCC(=C(O)O)C=C1O", "delta_h_a_to_b_kcal_per_mol": 43.3, "delta_g_a_to_b_kcal_per_mol": 43.2}
{"tautomer_a": "CC(C)(C)N1CCC(C(F)(F)F)CC1=O", "tautomer_b": "CC(C)(C)N1CCC(C(F)(F)F)C=C1O", "delta_h_a_to_b_kcal_per_mol": 22.9, "delta_g_a_to_b_kcal_per_mol": 23.0}
{"tautomer_a": "CC(C)(C)N1CCC(C=O)CC1=O", "tautomer_b": "CC(C)(C)N1CCC(=CO)C=C1O", "delta_h_a_to_b_kcal_per_mol": 26.2, "delta_g_a_to_b_kcal_per_mol": 26.4}
{"tautomer_a": "CC(C)(C)N1CCC(C=O)CC1=O", "tautomer_b": "CC(C)(C)N1CCC(C=O)C=C1O", "delta_h_a_to_b_kcal_per_mol": 22.3, "delta_g_a_to_b_kcal_per_mol": 22.6}
{"tautomer_a": "CC(C)(C)N1CCC(C=O)CC1=O", "tautomer_b": "CC(C)(C)N1CCC(=CO)CC1=O", "delta_h_a_to_b_kcal_per_mol": 7.3, "delta_g_a_to_b_kcal_per_mol": 7.5}
{"tautomer_a": "CC(C)(C)N1CCC(CO)CC1=O", "tautomer_b": "CC(C)(C)N1CCC(CO)C=C1O", "delta_h_a_to_b_kcal_per_mol": 23.3, "delta_g_a_to_b_kcal_per_mol": 23.0}
{"tautomer_a": "CC(C)(C)N1CCC(Cc2ccccc2)CC1=O", "tautomer_b": "CC(C)(C)N1CCC(Cc2ccccc2)C=C1O", "delta_h_a_to_b_kcal_per_mol": 24.4, "delta_g_a_to_b_kcal_per_mol": 24.4}